# Calculated isomers (isolated molecules, 298.15 K, ±0.3 kcal/mol)

## C13H20N4O3

isomer,relative enthalpy (kcal/mol)
O=C(N[C@@H]1CCC[C@H]1COC1CCCC1)c1nnon1,1.5
O=C(N[C@@H]1CCC[C@@H]1COC1CCCC1)c1nnon1,0.0

## C12H22N5OP

isomer,relative enthalpy (kcal/mol)
C[C@@H]1CC[C@H]1N(C)[C@H](C(=O)Nc1nc[nH]n1)P(C)C,0.0
C[C@@H]1CC[C@@H]1N(C)[C@@H](C(=O)Nc1nc[nH]n1)P(C)C,1.8
C[C@@H]1CC[C@H]1N(C)[C@@H](C(=O)Nc1nc[nH]n1)P(C)C,0.1
C[C@@H]1CC[C@@H]1N(C)[C@H](C(=O)Nc1nc[nH]n1)P(C)C,1.0

## C10H14O

isomer,relative enthalpy (kcal/mol)
C#CC/C=C/C(=O)CC(C)C,0.0
C#CC/C=C\C(=O)CC(C)C,1.9

## C12H24N6O

isomer,relative enthalpy (kcal/mol)
CN[C@@H]1CNCN[C@H]1C[C@@H](CCO)Cc1nc[nH]n1,1.6
CN[C@@H]1CNCN[C@@H]1C[C@H](CCO)Cc1nc[nH]n1,3.6
CN[C@@H]1CNCN[C@H]1C[C@H](CCO)Cc1nc[nH]n1,2.3
CN[C@@H]1CNCN[C@@H]1C[C@@H](CCO)Cc1nc[nH]n1,0.0